Calculated positions (Å) and forces (eV/Å, ±0.009), a distorted molecule. Atoms in the order of the SMILES, hydrogens last

CSc1cc(-c2ccco2)no1:

Energy above the relaxed shape: 0.540 eV

atom x y z Fx Fy Fz
C1 0.107 3.810 0.991 -0.529 1.037 2.787
S2 1.398 2.951 1.903 0.093 -0.213 -0.117
C3 1.108 1.367 1.256 -0.808 -0.846 -0.474
C4 0.175 0.842 0.365 1.398 0.857 1.128
C5 0.558 -0.512 0.323 -0.664 -1.254 -0.946
C6 -0.097 -1.559 -0.479 1.722 -1.261 1.064
C7 0.163 -2.937 -0.581 -4.115 4.078 -2.548
C8 -0.865 -3.361 -1.546 2.669 -1.663 1.731
C9 -1.541 -2.299 -1.877 -3.482 2.795 -2.000
O10 -1.120 -1.156 -1.257 0.208 -0.755 0.073
N11 1.587 -0.809 1.084 -0.602 -0.240 -0.213
O12 1.904 0.367 1.706 0.462 1.274 0.289
H13 0.262 3.762 -0.029 0.171 -0.259 -2.017
H14 -0.876 3.446 1.326 0.345 0.078 -0.416
H15 0.193 4.872 1.318 -0.056 -0.768 -0.271
H16 -0.583 1.363 -0.176 -0.197 -0.036 -0.115
H17 0.866 -3.456 -0.094 2.369 -1.798 1.600
H18 -0.975 -4.354 -1.903 -0.281 -0.472 -0.255
H19 -2.444 -2.104 -2.516 1.297 -0.554 0.703